Isomers of C5H9NSi (computed, isolated molecules, 298.15 K, ±0.7 kJ/mol)

isomer            enthalpy above the lowest of these (kJ/mol)
N#CC/C=C\C[SiH3]  6
N#CC/C=C/C[SiH3]  0